Computed bond lengths and angles (isolated molecules, atoms numbered as in the SMILES, hydrogens last):

C=C/C=C(\CN)C(=O)c1ccccc1

| bond | length (Å) |
| --- | --- |
| C1=C2 | 1.340 |
| C2-C3 | 1.451 |
| C3=C4 | 1.351 |
| C4-C5 | 1.510 |
| C5-N6 | 1.462 |
| C4-C7 | 1.487 |
| C7=O8 | 1.222 |
| C7-C9 | 1.494 |
| C9:C10 | 1.396 |
| C10:C11 | 1.391 |
| C11:C12 | 1.390 |
| C12:C13 | 1.393 |
| C13:C14 | 1.387 |
| C14:C9 | 1.396 |

| angle | value (degrees) |
| --- | --- |
| C1-C2-C3 | 122.0 |
| C2-C3-C4 | 125.9 |
| C3-C4-C5 | 124.1 |
| C3-C4-C7 | 120.3 |
| C5-C4-C7 | 115.0 |
| C4-C5-N6 | 114.5 |
| C4-C7-O8 | 119.3 |
| C4-C7-C9 | 121.0 |
| O8-C7-C9 | 119.7 |
| C7-C9-C10 | 122.4 |
| C7-C9-C14 | 118.0 |
| C10-C9-C14 | 119.5 |
| C9-C10-C11 | 120.1 |
| C10-C11-C12 | 120.1 |

C=C/C=C(\CO)C(=O)C(C)C

| bond | length (Å) |
| --- | --- |
| C1=C2 | 1.340 |
| C2-C3 | 1.450 |
| C3=C4 | 1.349 |
| C4-C5 | 1.506 |
| C5-O6 | 1.416 |
| C4-C7 | 1.488 |
| C7=O8 | 1.223 |
| C7-C9 | 1.519 |
| C9-C10 | 1.521 |
| C9-C11 | 1.533 |

| angle | value (degrees) |
| --- | --- |
| C1-C2-C3 | 121.8 |
| C2-C3-C4 | 126.9 |
| C3-C4-C5 | 124.6 |
| C3-C4-C7 | 121.4 |
| C5-C4-C7 | 114.0 |
| C4-C5-O6 | 112.1 |
| C4-C7-O8 | 118.6 |
| C4-C7-C9 | 121.3 |
| O8-C7-C9 | 120.0 |
| C7-C9-C10 | 110.7 |
| C7-C9-C11 | 108.5 |
| C10-C9-C11 | 110.8 |

C=C/C=C(/CO)C(=O)C=O

| bond | length (Å) |
| --- | --- |
| C1=C2 | 1.341 |
| C2-C3 | 1.448 |
| C3=C4 | 1.353 |
| C4-C5 | 1.513 |
| C5-O6 | 1.413 |
| C4-C7 | 1.475 |
| C7=O8 | 1.218 |
| C7-C9 | 1.529 |
| C9=O10 | 1.207 |

| angle | value (degrees) |
| --- | --- |
| C1-C2-C3 | 120.7 |
| C2-C3-C4 | 128.6 |
| C3-C4-C5 | 119.1 |
| C3-C4-C7 | 121.8 |
| C5-C4-C7 | 119.0 |
| C4-C5-O6 | 113.6 |
| C4-C7-O8 | 125.9 |
| C4-C7-C9 | 119.8 |
| O8-C7-C9 | 114.3 |
| C7-C9-O10 | 124.6 |

C=C/C=C(\CO)C(=O)C=O

| bond | length (Å) |
| --- | --- |
| C1=C2 | 1.340 |
| C2-C3 | 1.448 |
| C3=C4 | 1.353 |
| C4-C5 | 1.507 |
| C5-O6 | 1.417 |
| C4-C7 | 1.467 |
| C7=O8 | 1.224 |
| C7-C9 | 1.531 |
| C9=O10 | 1.204 |

| angle | value (degrees) |
| --- | --- |
| C1-C2-C3 | 121.2 |
| C2-C3-C4 | 126.2 |
| C3-C4-C5 | 125.3 |
| C3-C4-C7 | 120.8 |
| C5-C4-C7 | 113.8 |
| C4-C5-O6 | 112.1 |
| C4-C7-O8 | 121.7 |
| C4-C7-C9 | 124.4 |
| O8-C7-C9 | 113.9 |
| C7-C9-O10 | 126.3 |

C=C/C=C(\CO)C(=O)CC(C)=O

| bond | length (Å) |
| --- | --- |
| C1=C2 | 1.340 |
| C2-C3 | 1.449 |
| C3=C4 | 1.351 |
| C4-C5 | 1.506 |
| C5-O6 | 1.417 |
| C4-C7 | 1.477 |
| C7=O8 | 1.223 |
| C7-C9 | 1.521 |
| C9-C10 | 1.525 |
| C10-C11 | 1.502 |
| C10=O12 | 1.210 |

| angle | value (degrees) |
| --- | --- |
| C1-C2-C3 | 121.3 |
| C2-C3-C4 | 126.6 |
| C3-C4-C5 | 125.2 |
| C3-C4-C7 | 120.4 |
| C5-C4-C7 | 114.3 |
| C4-C5-O6 | 112.0 |
| C4-C7-O8 | 120.1 |
| C4-C7-C9 | 120.5 |
| O8-C7-C9 | 119.3 |
| C7-C9-C10 | 110.4 |
| C9-C10-C11 | 116.1 |
| C9-C10-O12 | 121.0 |
| C11-C10-O12 | 122.9 |

C=C/C=C(/CO)C(=O)Oc1ccccc1

| bond | length (Å) |
| --- | --- |
| C1=C2 | 1.340 |
| C2-C3 | 1.452 |
| C3=C4 | 1.349 |
| C4-C5 | 1.508 |
| C5-O6 | 1.415 |
| C4-C7 | 1.480 |
| C7=O8 | 1.208 |
| C7-O9 | 1.353 |
| O9-C10 | 1.397 |
| C10:C11 | 1.383 |
| C11:C12 | 1.391 |
| C12:C13 | 1.390 |
| C13:C14 | 1.392 |
| C14:C15 | 1.389 |
| C15:C10 | 1.386 |

| angle | value (degrees) |
| --- | --- |
| C1-C2-C3 | 120.5 |
| C2-C3-C4 | 130.9 |
| C3-C4-C5 | 120.3 |
| C3-C4-C7 | 127.0 |
| C5-C4-C7 | 112.6 |
| C4-C5-O6 | 112.8 |
| C4-C7-O8 | 122.4 |
| C4-C7-O9 | 114.8 |
| O8-C7-O9 | 122.8 |
| C7-O9-C10 | 117.0 |
| O9-C10-C11 | 117.7 |
| O9-C10-C15 | 120.3 |
| C11-C10-C15 | 121.9 |
| C10-C11-C12 | 118.9 |